Relaxed molecules, computed positions (Å). Atoms in no particular order

| atom | x (Å) | y (Å) | z (Å) |
| --- | --- | --- | --- |
| H1 | -0.01 | -1.35 | 1.08 |
| H2 | 1.73 | 2.69 | 2.61 |
| H3 | 0.94 | 3.45 | -1.54 |
| O4 | -1.96 | -5.29 | -0.50 |
| H5 | -3.76 | -4.18 | -0.79 |
| H6 | 0.90 | 0.41 | 2.34 |
| C7 | -0.54 | -1.39 | -0.93 |
| H8 | -0.93 | -3.28 | 0.07 |
| H9 | -1.48 | -5.34 | -2.56 |
| C10 | -1.88 | -4.68 | -1.79 |
| H11 | -3.73 | -5.87 | -1.54 |
| H12 | -0.62 | -0.89 | -1.89 |
| C13 | 1.39 | 3.23 | 0.54 |
| O14 | 1.82 | 4.51 | 0.57 |
| C15 | 1.38 | 2.37 | 1.64 |
| H16 | 2.61 | 6.02 | 1.63 |
| C17 | -3.18 | -5.00 | -1.21 |
| C18 | 0.92 | 2.77 | -0.70 |
| H19 | 1.53 | 4.97 | 2.57 |
| N20 | -1.45 | -3.34 | -1.93 |
| H21 | 3.17 | 4.42 | 2.15 |
| C22 | 0.90 | 1.07 | 1.48 |
| C23 | 2.31 | 4.99 | 1.81 |
| H24 | 0.10 | 1.15 | -1.80 |
| C25 | -0.99 | -2.76 | -0.88 |
| C26 | -0.05 | -0.77 | 0.16 |
| C27 | 0.43 | 0.60 | 0.26 |
| C28 | 0.45 | 1.48 | -0.83 |

Bonds of each atom but hydrogen, with their lengths:
O4: C10 1.43, C17 1.44
C7: H12 1.09, C25 1.44, C26 1.35
C10: O4 1.43, H9 1.09, C17 1.46, N20 1.41
C13: O14 1.35, C15 1.40, C18 1.40
O14: C13 1.35, C23 1.42
C15: H2 1.08, C13 1.40, C22 1.39
C17: O4 1.44, H5 1.09, C10 1.46, H11 1.08
C18: H3 1.08, C13 1.40, C28 1.38
N20: C10 1.41, C25 1.28
C22: H6 1.08, C15 1.39, C27 1.39
C23: O14 1.42, H16 1.09, H19 1.09, H21 1.09
C25: C7 1.44, H8 1.08, N20 1.28
C26: H1 1.09, C7 1.35, C27 1.46
C27: C22 1.39, C26 1.46, C28 1.40
C28: C18 1.38, H24 1.08, C27 1.40

Double bonds: C7=C26, N20=C25
Aromatic bonds: C13:C15, C13:C18, C15:C22, C18:C28, C22:C27, C27:C28

SMILES: COc1ccc(/C=C/C=N/[C@@H]2CO2)cc1

Atoms in the order of the SMILES: C23, O14, C13, C18, C28, C27, C26, C7, C25, N20, C10, C17, O4, C22, C15

---

| atom | x (Å) | y (Å) | z (Å) |
| --- | --- | --- | --- |
| C1 | -0.88 | -1.20 | -0.03 |
| H2 | -4.57 | -0.03 | -0.09 |
| H3 | 4.05 | 0.44 | -1.33 |
| O4 | 2.20 | 0.48 | 1.37 |
| H5 | -3.59 | -1.37 | -1.85 |
| H6 | -0.76 | -2.17 | -0.50 |
| C7 | 1.96 | -0.21 | -0.74 |
| C8 | -1.83 | -0.25 | -0.11 |
| H9 | -1.61 | 0.90 | 1.79 |
| C10 | -1.09 | 0.68 | 0.85 |
| H11 | 0.06 | -0.89 | 1.94 |
| H12 | 1.53 | -0.62 | -1.63 |
| C13 | 0.00 | -0.45 | 0.95 |
| C14 | 3.28 | 0.35 | -0.58 |
| Si15 | -3.43 | -0.15 | -1.03 |
| H16 | -3.44 | 1.04 | -1.91 |
| H17 | -0.73 | 1.61 | 0.41 |
| H18 | 4.14 | 1.20 | 1.29 |
| C19 | 1.36 | -0.10 | 0.47 |
| C20 | 3.36 | 0.74 | 0.71 |

Bonds of each atom but hydrogen, with their lengths:
C1: H6 1.08, C8 1.35, C13 1.52
O4: C19 1.36, C20 1.36
C7: H12 1.07, C14 1.44, C19 1.36
C8: C1 1.35, C10 1.53, Si15 1.85
C10: C8 1.53, H9 1.10, C13 1.57, H17 1.09
C13: C1 1.52, C10 1.57, H11 1.09, C19 1.48
C14: H3 1.08, C7 1.44, C20 1.35
Si15: H2 1.48, H5 1.48, C8 1.85, H16 1.48
C19: O4 1.36, C7 1.36, C13 1.48
C20: O4 1.36, C14 1.35, H18 1.08

Double bond: C1=C8
Aromatic bonds: O4:C19, O4:C20, C7:C14, C7:C19, C14:C20

SMILES: [SiH3]C1=C[C@@H](c2ccco2)C1

Atoms in the order of the SMILES: Si15, C8, C1, C13, C19, C7, C14, C20, O4, C10